# Tautomers, computed (gas phase, 298.15 K, ±0.17 to 0.8 kcal/mol)

| tautomer A | tautomer B | ΔH (A to B) (kcal/mol) | ΔG (A to B) (kcal/mol) |
| --- | --- | --- | --- |
| C=C(O)N(C)Cc1ccncc1 | CC(=O)N(C)Cc1ccncc1 | -24.0 | -24.9 |
| CN1C(OCC2CCC2)CCC1[Si](C)(C)CC(=N)O | CN1C(OCC2CCC2)CCC1[Si](C)(C)CC(N)=O | -17.0 | -16.3 |
| CN1C(OCC2CCC2)CCC1[Si](C)(C)C=C(N)O | CN1C(OCC2CCC2)CCC1[Si](C)(C)CC(N)=O | -21.9 | -21.7 |
| CC=O (acetaldehyde) | C=CO (vinyl alcohol) | 9.7 | 10.2 |
| CC(C)(C)CC=CC=[N+]([O-])O | CC(C)(C)CC=CC[N+](=O)[O-] | -6.4 | -6.4 |
| CSCC=S | CSC=CS | -1.8 | -2.1 |
| CSNC(O)=NCCl | CSNC(=O)NCCl | -17.7 | -17.8 |
| CSN=C(O)NCCl | CSNC(=O)NCCl | -13.8 | -13.9 |
| C=C(O)OC(C)(C)CCC | CCCC(C)(C)OC(C)=O | -27.8 | -28.8 |
| COC(=O)C1C=C(O)N(C=O)CC1 | COC(=O)C1CCN(C=O)C(=O)C1 | -14.3 | -15.1 |
| COC(O)=C1CCN(C=O)C(=O)C1 | COC(=O)C1CCN(C=O)C(=O)C1 | -26.6 | -26.4 |
| COC(O)=C1C=C(O)N(C=O)CC1 | COC(=O)C1CCN(C=O)C(=O)C1 | -37.2 | -37.5 |